# Enthalpies of isomers (computed, gas phase, 298.15 K)

## C5H9N5O (±2 kJ/mol)

isomer                 ΔH relative to the lowest isomer listed (kJ/mol)
CN(C)c1cc(NO)nnn1      360.6
CN(C/C=N/O)c1ncn[nH]1  245.9
CC(=O)CN(C)c1nn[nH]n1  180.5
CNc1cnc(NO)nc1N        151.0
CC(=O)NCNc1nc[nH]n1    2.6
CC(=O)NCNc1ncn[nH]1    0.0

## C6H9NO2S2 (±0.9 kJ/mol)

isomer                             ΔH relative to the lowest isomer listed (kJ/mol)
O=[N+]([O-])[C@@]12CCSC[C@H]1SC2   36.0
O=[N+]([O-])[C@@]12CCSC[C@@H]1SC2  0.0

## C11H16F3N7O2S (±1.4 kJ/mol)

isomer                                                        ΔH relative to the lowest isomer listed (kJ/mol)
CS[C@@H]1CC[C@@H]2C[C@@H](NC(=O)Nc3nnn[nH]3)N[C@]21OC(F)(F)F  42.4
CS[C@@H]1CC[C@@H]2C[C@H](NC(=O)Nc3nnn[nH]3)N[C@]21OC(F)(F)F   41.2
CS[C@@H]1CC[C@H]2C[C@@H](NC(=O)Nc3nnn[nH]3)N[C@]21OC(F)(F)F   5.5
CS[C@@H]1CC[C@@H]2C[C@H](NC(=O)Nc3nnn[nH]3)N[C@@]21OC(F)(F)F  0.0

## C4H6N2O (±0.7 kJ/mol)

isomer               ΔH relative to the lowest isomer listed (kJ/mol)
CO[N@@]1C[C@H]1C#N   1.5
CO[N@@]1C[C@@H]1C#N  0.0